# Calculated conformers (gas phase, atoms numbered as in the SMILES, hydrogens last, ±0.004 eV)

## Cc1ccc(CC[C@@H](Br)C=O)cc1

conformer  shape                                                                      ΔE (eV)
1          C4-C5-C6-C7 73°; C5-C6-C7-C8 57°; C6-C7-C8-Br9 66°; C7-C8-C10-O11 4°       0.000
2          C4-C5-C6-C7 74°; C5-C6-C7-C8 58°; C6-C7-C8-Br9 64°; C7-C8-C10-O11 113°     0.028
3          C4-C5-C6-C7 111°; C5-C6-C7-C8 -55°; C6-C7-C8-Br9 174°; C7-C8-C10-O11 -5°   0.030
4          C4-C5-C6-C7 -75°; C5-C6-C7-C8 -63°; C6-C7-C8-Br9 175°; C7-C8-C10-O11 115°  0.034
5          C4-C5-C6-C7 -85°; C5-C6-C7-C8 180°; C6-C7-C8-Br9 169°; C7-C8-C10-O11 -4°   0.064

## Cc1ccc(CC[C@@H](Br)CO)cc1

conformer  shape                                                                                          ΔE (eV)
1          C4-C5-C6-C7 73°; C5-C6-C7-C8 58°; C6-C7-C8-Br9 67°; C7-C8-C10-O11 63°; C8-C10-O11-H26 72°      0.000
2          C4-C5-C6-C7 120°; C5-C6-C7-C8 -77°; C6-C7-C8-Br9 -65°; C7-C8-C10-O11 57°; C8-C10-O11-H26 -84°  0.002
3          C4-C5-C6-C7 87°; C5-C6-C7-C8 177°; C6-C7-C8-Br9 -68°; C7-C8-C10-O11 172°; C8-C10-O11-H26 61°   0.024
4          C4-C5-C6-C7 75°; C5-C6-C7-C8 58°; C6-C7-C8-Br9 64°; C7-C8-C10-O11 66°; C8-C10-O11-H26 -77°     0.028
5          C4-C5-C6-C7 -64°; C5-C6-C7-C8 -62°; C6-C7-C8-Br9 -54°; C7-C8-C10-O11 167°; C8-C10-O11-H26 64°  0.034